Acidities, calculated (gas phase, 298.15 K, machine-learned potential, ±0.4 kcal/mol):

**C#CCC(C)CF**

ion formed: atom; deprotonation enthalpy (kcal/mol)
[C-]#CCC(C)CF: C; 375.7

**C=CC=CC(N)=O**

C=CC=CC([NH-])=O: N; 356.0